# Proton affinities (computed, isolated molecules, 298.15 K, machine-learned potential, ±0.5 kcal/mol)

## FC(COc1ccccc1)c1ccco1

ion formed                 atom  proton affinity (kcal/mol)
FC(C[OH+]c1ccccc1)c1ccco1  O     197.6

## C=Cc1cnc(S)nc1

ion formed           atom  proton affinity (kcal/mol)
C=Cc1cnc(S)[nH+]c1   N     215.5
C=Cc1cnc([SH2+])nc1  S     185.5

## CC(=O)C1CC(S(C)(=O)=O)OC1=O

ion formed                       atom  proton affinity (kcal/mol)
CC(=[OH+])C1CC(S(C)(=O)=O)OC1=O  O     202.8
CC(=O)C1CC(S(C)(=O)=O)OC1=[OH+]  O     199.0

## C#CC(CS)C(=O)NCC(N)=O

ion formed                  atom  proton affinity (kcal/mol)
C#CC(CS)C(=O)NCC(N)=[OH+]   O     217.8
C#CC(CS)C(=[OH+])NCC(N)=O   O     215.5
C#CC(C[SH2+])C(=O)NCC(N)=O  S     192.9

## N#Cc1ccc2cc(O)oc2c1

ion formed                atom  proton affinity (kcal/mol)
N#Cc1ccc2cc([OH2+])oc2c1  O     158.3

## COC(=O)CC(C)CC=O

ion formed            atom  proton affinity (kcal/mol)
COC(=[OH+])CC(C)CC=O  O     214.6

## OCC1CSCS1

ion formed      atom  proton affinity (kcal/mol)
OCC1C[SH+]CS1   S     202.3
OCC1CSC[SH+]1   S     201.8
[OH2+]CC1CSCS1  O     199.3